Computed bond strengths (gas phase, 298.15 K, some bonds left out, machine-learned potential, ±0.6 kcal/mol):

COC(=O)CC(=O)c1cccc(Br)c1:

bond,radicals formed,bond dissociation enthalpy (kcal/mol)
C-H,COC(=O)CC(=O)c1cc[c]c(Br)c1 + [H],114.2
C-H,COC(=O)CC(=O)c1[c]c(Br)ccc1 + [H],113.5
C-H,COC(=O)CC(=O)c1c[c]cc(Br)c1 + [H],113.1
C-H,COC(=O)CC(=O)c1[c]ccc(Br)c1 + [H],112.9
C-O,C[O] + O=[C]CC(=O)c1cccc(Br)c1,100.9
C-H,[CH2]OC(=O)CC(=O)c1cccc(Br)c1 + [H],100.1
C-C,COC(=O)C[C]=O + Brc1c[c]ccc1,98.5
C-H,COC(=O)[CH]C(=O)c1cccc(Br)c1 + [H],95.4
C-O,[CH3] + [O]C(=O)CC(=O)c1cccc(Br)c1,89.4
C-C,CO[C]=O + [CH2]C(=O)c1cccc(Br)c1,86.3
C-Br,COC(=O)CC(=O)c1c[c]ccc1 + [Br],81.7
C-C,[CH2]C(=O)OC + O=[C]c1cccc(Br)c1,79.1

COC(=O)CC(=O)c1cccc(C(=O)OC)c1:

bond,radicals formed,bond dissociation enthalpy (kcal/mol)
C-H,COC(=O)CC(=O)c1cc[c]c(C(=O)OC)c1 + [H],114.0
C-H,COC(=O)CC(=O)c1c[c]cc(C(=O)OC)c1 + [H],113.1
C-H,COC(=O)CC(=O)c1[c]c(C(=O)OC)ccc1 + [H],112.9
C-H,COC(=O)CC(=O)c1[c]ccc(C(=O)OC)c1 + [H],112.6
C-C,COC(=O)CC(=O)c1c[c]ccc1 + CO[C]=O,107.6
C-O,COC(=O)CC(=O)c1cccc([C]=O)c1 + C[O],101.2
C-O,C[O] + COC(=O)c1cccc(C(=O)C[C]=O)c1,100.5
C-H,[CH2]OC(=O)CC(=O)c1cccc(C(=O)OC)c1 + [H],99.8
C-C,COC(=O)C[C]=O + COC(=O)c1c[c]ccc1,99.0
C-H,COC(=O)[CH]C(=O)c1cccc(C(=O)OC)c1 + [H],95.2
C-O,[CH3] + COC(=O)c1cccc(C(=O)CC([O])=O)c1,88.9
C-O,COC(=O)CC(=O)c1cccc(C([O])=O)c1 + [CH3],88.4
C-C,CO[C]=O + [CH2]C(=O)c1cccc(C(=O)OC)c1,86.0
C-C,[CH2]C(=O)OC + COC(=O)c1cccc([C]=O)c1,79.1